Electron affinities of radicals (calculated, gas phase, 298.15 K, machine-learned potential, ±3 kJ/mol)

radical: anion, electron affinity (kJ/mol)
[CH2]C(=O)c1cc(C(C)=O)cc(C(C)C)c1: [CH2-]C(=O)c1cc(C(C)=O)cc(C(C)C)c1, 223.2
[CH2]C(=O)c1ccc(C(=O)O)c([N+](=O)[O-])c1: [CH2-]C(=O)c1ccc(C(=O)O)c([N+](=O)[O-])c1, 263.4
CC(=O)c1ccc(C([O])=O)c([N+](=O)[O-])c1: CC(=O)c1ccc(C(=O)[O-])c([N+](=O)[O-])c1, 411.0